Computed positions (Å), relaxed molecules. Atoms in the order of the SMILES, hydrogens last

Positions:
C1 0.757 2.212 -1.179
N2 0.935 1.113 -0.249
C3 0.298 -0.056 -0.452
O4 -0.391 -0.285 -1.432
C5 0.526 -1.136 0.599
N6 -0.620 -2.010 0.716
N7 -1.776 -1.369 1.167
O8 -1.625 -0.362 1.836
O9 -2.825 -1.912 0.890
H10 1.087 1.916 -2.171
H11 1.347 3.055 -0.838
H12 -0.291 2.500 -1.241
H13 1.334 1.291 0.653
H14 0.764 -0.724 1.574
H15 1.356 -1.764 0.275
H16 -0.877 -2.470 -0.149

SMILES: CNC(=O)CN[N+](=O)[O-]

---

Positions:
C1 2.461 0.771 -3.373
C2 0.973 0.852 -3.141
O3 0.173 0.861 -4.062
N4 0.586 0.919 -1.837
C5 -0.819 0.842 -1.450
C6 -1.041 1.697 -0.241
C7 -1.387 1.209 0.948
C8 -1.607 -0.254 1.215
C9 -0.618 -0.762 2.216
C10 -0.741 -1.312 3.450
C11 0.588 -1.604 3.900
C12 1.412 -1.209 2.902
O13 0.698 -0.691 1.865
C14 -1.563 -1.079 -0.041
C15 -1.220 -0.588 -1.230
H16 3.042 1.007 -2.483
H17 2.704 -0.240 -3.698
H18 2.724 1.454 -4.175
H19 1.268 0.752 -1.118
H20 -1.367 1.243 -2.304
H21 -0.879 2.759 -0.367
H22 -1.508 1.876 1.793
H23 -2.586 -0.381 1.686
H24 -1.666 -1.487 3.973
H25 0.885 -2.049 4.833
H26 2.479 -1.223 2.776
H27 -1.805 -2.130 0.065
H28 -1.186 -1.230 -2.101

SMILES: CC(=O)N[C@@H]1C=C[C@H](c2ccco2)C=C1

---

Positions:
C1 3.285 -2.482 -0.366
O2 2.049 -2.135 -1.008
C3 1.564 -0.943 -0.658
O4 2.095 -0.193 0.120
C5 0.279 -0.633 -1.384
C6 -0.396 0.535 -0.715
O7 -0.545 1.618 -1.226
C8 -0.901 0.290 0.710
O9 -0.813 -0.808 1.204
C10 -1.500 1.484 1.407
C11 -2.804 1.855 0.751
O12 -3.431 1.135 0.021
O13 -3.205 3.086 1.104
H14 4.043 -1.735 -0.581
H15 3.563 -3.446 -0.775
H16 3.139 -2.546 0.709
H17 -0.364 -1.511 -1.371
H18 0.502 -0.367 -2.415
H19 -1.689 1.227 2.448
H20 -0.823 2.335 1.365
H21 -4.049 3.240 0.660

SMILES: COC(=O)CC(=O)C(=O)CC(=O)O

---

Positions:
C1 -3.442 -0.728 2.076
C2 -2.439 -1.610 1.336
C3 -1.180 -0.875 1.009
C4 -0.729 -0.673 -0.235
C5 0.496 0.039 -0.611
C6 1.245 0.799 0.297
C7 2.409 1.435 -0.096
C8 2.850 1.329 -1.419
C9 4.060 1.979 -1.823
N10 5.043 2.503 -2.145
C11 2.110 0.589 -2.340
C12 0.946 -0.043 -1.933
H13 -4.343 -1.287 2.323
H14 -3.015 -0.351 3.006
H15 -3.726 0.129 1.467
H16 -2.197 -2.474 1.961
H17 -2.883 -1.996 0.418
H18 -0.623 -0.483 1.854
H19 -1.296 -1.091 -1.061
H20 0.912 0.901 1.319
H21 2.981 2.017 0.611
H22 2.450 0.512 -3.362
H23 0.374 -0.620 -2.649

SMILES: CC/C=C/c1ccc(C#N)cc1

---

Positions:
N1 -1.981 -1.443 -1.972
C2 -1.414 -0.676 -2.626
C3 -0.672 0.325 -3.396
C4 0.157 1.214 -2.475
C5 1.202 0.415 -1.739
O6 1.553 -0.692 -2.078
C7 1.862 1.086 -0.530
O8 2.023 2.284 -0.543
C9 2.229 0.176 0.615
C10 0.942 -0.195 1.318
C11 0.500 0.564 2.402
C12 -0.709 0.278 3.017
C13 -1.499 -0.767 2.534
C14 -2.753 -1.059 3.167
N15 -3.762 -1.289 3.687
C16 -1.074 -1.524 1.442
C17 0.147 -1.239 0.845
H18 -0.028 -0.198 -4.101
H19 -1.382 0.924 -3.963
H20 0.667 1.992 -3.046
H21 -0.469 1.730 -1.747
H22 2.718 -0.714 0.221
H23 2.901 0.712 1.280
H24 1.108 1.381 2.769
H25 -1.048 0.858 3.863
H26 -1.696 -2.318 1.057
H27 0.473 -1.827 -0.001

SMILES: N#CCCC(=O)C(=O)Cc1ccc(C#N)cc1

---

Positions:
C1 1.219 -4.001 -0.031
C2 1.797 -3.093 0.753
C3 1.138 -1.831 1.209
C4 1.918 -0.590 0.743
C5 1.221 0.678 1.171
S6 1.689 1.402 2.564
C7 0.113 1.169 0.341
C8 -0.303 0.488 -0.812
C9 -1.355 0.949 -1.585
C10 -2.033 2.119 -1.234
N11 -3.048 2.616 -2.032
C12 -1.623 2.812 -0.087
C13 -0.578 2.343 0.680
H14 1.740 -4.895 -0.340
H15 0.201 -3.873 -0.377
H16 2.819 -3.251 1.084
H17 0.112 -1.796 0.839
H18 1.092 -1.800 2.300
H19 2.042 -0.622 -0.341
H20 2.908 -0.605 1.191
H21 0.190 -0.422 -1.117
H22 -1.654 0.403 -2.470
H23 -3.690 3.245 -1.582
H24 -3.505 1.948 -2.626
H25 -2.133 3.725 0.192
H26 -0.273 2.882 1.566

SMILES: C=CCCC(=S)c1ccc(N)cc1